**Bonds broken and formed, calculated (isolated molecules, 298.15 K, bond dissociation enthalpies in kcal/mol, ±0.6 kcal/mol)**

ClCc1ccc(C2CO2)o1 + hydrogen fluoride (F) -> Fc1ccc(CCl)o1 + ethylene oxide (C1CO1); broken C-C in ClCc1ccc(C2CO2)o1 117.4, F-H in hydrogen fluoride (F) 136.3; formed C-F in Fc1ccc(CCl)o1 130.6, C-H in ethylene oxide (C1CO1) 103.9; ΔH 253.7 - 234.5 = 19.2 kcal/mol

2-chloromethylfuran (ClCc1ccco1) + water (O) -> furfuryl alcohol (OCc1ccco1) + hydrogen chloride (Cl); broken C-Cl in 2-chloromethylfuran (ClCc1ccco1) 66.6, O-H in water (O) 118.6; formed C-O in furfuryl alcohol (OCc1ccco1) 77.7, Cl-H in hydrogen chloride (Cl) 103.0; ΔH 185.2 - 180.7 = 4.5 kcal/mol

Clc1ccc(Cc2ccccc2)o1 + hydrogen ([H][H]) -> benzene (c1ccccc1) + Cc1ccc(Cl)o1; broken C-C in Clc1ccc(Cc2ccccc2)o1 87.3, H-H in hydrogen ([H][H]) 104.1; formed C-H in benzene (c1ccccc1) 112.6, C-H in Cc1ccc(Cl)o1 86.6; ΔH 191.4 - 199.2 = -7.8 kcal/mol

FC(F)(F)c1ccc(-c2ccc(CCl)o2)cc1 + hydrogen chloride (Cl) -> FC(F)(F)c1ccc(-c2cc(Cl)c(CCl)o2)cc1 + hydrogen ([H][H]); broken C-H in FC(F)(F)c1ccc(-c2ccc(CCl)o2)cc1 120.3, Cl-H in hydrogen chloride (Cl) 103.0; formed C-Cl in FC(F)(F)c1ccc(-c2cc(Cl)c(CCl)o2)cc1 101.4, H-H in hydrogen ([H][H]) 104.1; ΔH 223.3 - 205.5 = 17.8 kcal/mol

FC(F)(F)c1ccc(Cc2ccccc2)o1 + chlorine (ClCl) -> FC(F)(F)c1ccc(Cl)o1 + chloromethylbenzene (ClCc1ccccc1); broken C-C in FC(F)(F)c1ccc(Cc2ccccc2)o1 101.4, Cl-Cl in chlorine (ClCl) 57.8; formed C-Cl in FC(F)(F)c1ccc(Cl)o1 101.1, C-Cl in chloromethylbenzene (ClCc1ccccc1) 71.6; ΔH 159.2 - 172.7 = -13.5 kcal/mol